## Calculated acidities (gas phase, 298.15 K, ±0.02 eV)

### O=C(CS)Oc1ccccc1

| ion formed | atom | deprotonation enthalpy (eV) |
| --- | --- | --- |
| O=C(C[S-])Oc1ccccc1 | S | 14.803 |
| O=C([CH-]S)Oc1ccccc1 | C | 15.202 |

### O=C(O)CCC(=O)Oc1ccccc1

| ion formed | atom | deprotonation enthalpy (eV) |
| --- | --- | --- |
| O=C([O-])CCC(=O)Oc1ccccc1 | O | 14.602 |
| O=C(O)C[CH-]C(=O)Oc1ccccc1 | C | 14.880 |
| O=C(O)[CH-]CC(=O)Oc1ccccc1 | C | 15.615 |

### phenyl acetate (CC(=O)Oc1ccccc1)

| ion formed | atom | deprotonation enthalpy (eV) |
| --- | --- | --- |
| [CH2-]C(=O)Oc1ccccc1 | C | 15.705 |

### acetophenone (CC(=O)c1ccccc1)

| ion formed | atom | deprotonation enthalpy (eV) |
| --- | --- | --- |
| [CH2-]C(=O)c1ccccc1 | C | 15.735 |